## Conformers of COc1cc(Oc2ccccc2)on1, calculated (gas phase, atoms numbered as in the SMILES, hydrogens last, machine-learned potential, ±0.1 kcal/mol)

| conformer | shape | energy above the lowest (kcal/mol) |
| --- | --- | --- |
| 1 | C1-O2-C3-C4 -180°; C4-C5-O6-C7 -4°; C5-O6-C7-C8 -79° | 0.00 |
| 2 | C1-O2-C3-C4 180°; C4-C5-O6-C7 129°; C5-O6-C7-C8 -27° | 0.60 |
| 3 | C1-O2-C3-C4 0°; C4-C5-O6-C7 0°; C5-O6-C7-C8 -91° | 3.95 |
| 4 | C1-O2-C3-C4 -2°; C4-C5-O6-C7 4°; C5-O6-C7-C8 71° | 3.97 |
| 5 | C1-O2-C3-C4 -1°; C4-C5-O6-C7 -134°; C5-O6-C7-C8 30° | 4.51 |